Conformers of O=C[C@H](/C=C/Br)CCO (calculated, isolated molecules, atoms numbered as in the SMILES, hydrogens last, machine-learned potential, ±0.4 kJ/mol)

conformer	shape	relative energy (kJ/mol)
1	O1-C2-C3-C4 122°; C2-C3-C4-C5 116°; C2-C3-C7-C8 -170°; C3-C7-C8-O9 59°; C7-C8-O9-H18 70°	0.00
2	O1-C2-C3-C4 -144°; C2-C3-C4-C5 -117°; C2-C3-C7-C8 -54°; C3-C7-C8-O9 -49°; C7-C8-O9-H18 81°; hydrogen bond O9-H···O1 2.25 Å	3.83
3	O1-C2-C3-C4 121°; C2-C3-C4-C5 -113°; C2-C3-C7-C8 -82°; C3-C7-C8-O9 50°; C7-C8-O9-H18 47°; hydrogen bond O9-H···O1 2.20 Å	3.86
4	O1-C2-C3-C4 -93°; C2-C3-C4-C5 -114°; C2-C3-C7-C8 -67°; C3-C7-C8-O9 65°; C7-C8-O9-H18 -166°	4.08
5	O1-C2-C3-C4 113°; C2-C3-C4-C5 108°; C2-C3-C7-C8 -72°; C3-C7-C8-O9 -179°; C7-C8-O9-H18 -70°	5.32